Geometry and vibrations (calculated, gas phase, Å, at the energy minimum)

CO[C@H]1CCCC[C@H](C[C@H]2CCC[C@H]2OC)C1, C15H28O2:

Harmonic vibrations (cm^-1): 28, 38, 43, 62, 88, 99, 116, 137, 143, 145, 201, 216, 231, 242, 258, 292, 310, 330, 344, 397, 417, 440, 448, 513, 557, 572, 635, 704, 709, 734, 775, 811, 824, 837, 850, 890, 902, 904, 915, 953, 963, 971, 995, 1007, 1015, 1039, 1050, 1064, 1069, 1104, 1116, 1126, 1142, 1149, 1155, 1178, 1182, 1186, 1189, 1204, 1208, 1226, 1235, 1239, 1247, 1257, 1266, 1280, 1291, 1306, 1311, 1323, 1334, 1343, 1354, 1365, 1370, 1379, 1380, 1388, 1393, 1398, 1404, 1409, 1416, 1423, 1477, 1478, 1481, 1484, 1487, 1488, 1490, 1494, 1500, 1503, 1504, 1508, 1517, 1518, 1520, 2952, 2993, 2994, 3004, 3005, 3015, 3019, 3022, 3025, 3029, 3032, 3043, 3048, 3053, 3053, 3054, 3062, 3065, 3068, 3069, 3072, 3077, 3083, 3093, 3103, 3119, 3131, 3132
Zero-point energy: 260.8 kcal/mol
Entropy at 298.15 K (vibrations below 60 cm^-1 counted as 60): 573.4 J/(mol K)
Rotational constants (GHz): 0.824, 0.238, 0.221

45
CO[C@H]1CCCC[C@H](C[C@H]2CCC[C@H]2OC)C1 C15H28O2
C 2.9853 3.0760 -0.9217
O 2.1022 2.0268 -0.6037
C 1.2277 1.6849 -1.6693
C 1.9457 1.1085 -2.8901
C 2.8554 -0.0864 -2.6396
C 2.1934 -1.2753 -1.9473
C 1.9166 -1.0196 -0.4652
C 0.5862 -0.3331 -0.1285
C -0.5252 -1.3794 0.0028
C -1.8765 -0.8386 0.4432
C -2.9431 -1.9179 0.6677
C -3.9837 -1.2803 1.6151
C -3.3532 0.0430 2.0977
C -1.8677 -0.0927 1.7746
O -1.1993 -0.9132 2.7219
C -0.8531 -0.2170 3.8950
C 0.1490 0.7669 -1.1055
H 3.7282 2.7770 -1.6656
H 2.4417 3.9476 -1.3015
H 3.4994 3.3496 -0.0043
H 0.7319 2.6062 -2.0084
H 1.1661 0.8310 -3.6051
H 2.5238 1.9000 -3.3724
H 3.2601 -0.4045 -3.6030
H 3.7089 0.2283 -2.0329
H 1.2757 -1.5559 -2.4740
H 2.8652 -2.1315 -2.0327
H 1.9376 -1.9676 0.0771
H 2.7360 -0.4171 -0.0717
H 0.7189 0.1315 0.8514
H -0.6459 -1.8944 -0.9572
H -0.2100 -2.1308 0.7289
H -2.2562 -0.1312 -0.3007
H -2.4777 -2.7809 1.1440
H -3.3810 -2.2558 -0.2708
H -4.1924 -1.9399 2.4549
H -4.9307 -1.0966 1.1100
H -3.7550 0.8891 1.5374
H -3.5317 0.2408 3.1536
H -1.3578 0.8760 1.7155
H -0.3493 -0.9215 4.5512
H -0.1753 0.6133 3.6704
H -1.7311 0.1806 4.4115
H -0.5886 1.3909 -0.5975
H -0.3706 0.3132 -1.9553

CO[C@H]1CCCC[C@H](C[C@H]2CCC[C@@H]2OC)C1, C15H28O2:

Harmonic vibrations (cm^-1): 21, 36, 43, 56, 92, 98, 120, 141, 176, 180, 209, 224, 251, 266, 282, 301, 308, 329, 367, 386, 432, 442, 465, 480, 521, 528, 568, 626, 683, 776, 794, 823, 831, 862, 874, 888, 897, 918, 936, 948, 970, 978, 984, 1019, 1035, 1036, 1046, 1060, 1088, 1105, 1114, 1130, 1141, 1143, 1149, 1161, 1181, 1185, 1187, 1188, 1210, 1226, 1229, 1243, 1253, 1258, 1263, 1283, 1287, 1304, 1312, 1324, 1332, 1342, 1351, 1354, 1361, 1373, 1380, 1383, 1392, 1399, 1401, 1402, 1410, 1425, 1474, 1478, 1481, 1482, 1486, 1489, 1493, 1495, 1501, 1502, 1504, 1509, 1510, 1517, 1518, 2971, 2982, 2988, 2992, 2996, 3001, 3014, 3018, 3020, 3023, 3029, 3034, 3040, 3043, 3045, 3050, 3051, 3053, 3062, 3067, 3069, 3074, 3088, 3090, 3106, 3120, 3133, 3134
Zero-point energy: 260.6 kcal/mol
Entropy at 298.15 K (vibrations below 60 cm^-1 counted as 60): 568.8 J/(mol K)
Rotational constants (GHz): 0.721, 0.230, 0.209

45
CO[C@H]1CCCC[C@H](C[C@H]2CCC[C@@H]2OC)C1 C15H28O2
C -3.2465 -1.3761 -2.5424
O -2.0613 -2.0038 -2.1147
C -2.0547 -2.3344 -0.7288
C -1.0400 -3.4607 -0.5900
C -0.4826 -3.6769 0.8166
C 0.7283 -2.7963 1.1212
C 0.4594 -1.3036 1.2910
C -0.3188 -0.6290 0.1588
C -0.2933 0.8948 0.3054
C 1.0835 1.5436 0.2499
C 1.8783 1.2081 -1.0232
C 2.7405 2.4441 -1.2634
C 1.7653 3.5748 -0.9474
C 1.0268 3.0944 0.2985
O 1.7051 3.6234 1.4295
C 1.0140 3.3759 2.6301
C -1.7748 -1.1094 0.1354
H -4.1211 -1.9947 -2.3183
H -3.1681 -1.2473 -3.6184
H -3.3882 -0.3942 -2.0826
H -3.0510 -2.7126 -0.4628
H -0.2151 -3.2401 -1.2710
H -1.5055 -4.3736 -0.9625
H -0.1702 -4.7182 0.9070
H -1.2626 -3.5288 1.5693
H 1.2145 -3.1584 2.0299
H 1.4513 -2.9339 0.3112
H -0.0939 -1.1356 2.2220
H 1.4258 -0.8111 1.4162
H 0.1460 -0.8828 -0.8000
H -0.9026 1.3236 -0.4982
H -0.7897 1.1680 1.2444
H 1.6761 1.2371 1.1145
H 1.1877 1.0777 -1.8622
H 2.4524 0.2865 -0.9277
H 3.5729 2.4661 -0.5578
H 3.1489 2.4948 -2.2714
H 1.0542 3.6793 -1.7699
H 2.2310 4.5420 -0.7717
H -0.0115 3.4490 0.3244
H 0.9420 2.3064 2.8504
H 1.5677 3.8620 3.4284
H 0.0005 3.7895 2.5899
H -2.0997 -1.3167 1.1591
H -2.4208 -0.3029 -0.2187

CO[C@H]1CCCC[C@H](C[C@@H]2CCC[C@@H]2OC)C1, C15H28O2:

Harmonic vibrations (cm^-1): 35, 42, 52, 69, 78, 98, 118, 137, 149, 186, 202, 218, 234, 243, 253, 264, 295, 332, 344, 389, 434, 441, 443, 476, 532, 544, 624, 662, 711, 741, 780, 796, 840, 844, 872, 888, 895, 906, 917, 945, 966, 978, 992, 1003, 1025, 1044, 1053, 1055, 1087, 1107, 1113, 1123, 1147, 1152, 1162, 1173, 1180, 1182, 1184, 1198, 1213, 1226, 1231, 1239, 1250, 1257, 1264, 1277, 1296, 1303, 1306, 1320, 1333, 1339, 1344, 1352, 1362, 1376, 1383, 1389, 1392, 1399, 1408, 1411, 1418, 1424, 1474, 1478, 1484, 1486, 1489, 1491, 1493, 1501, 1502, 1505, 1510, 1514, 1516, 1518, 1520, 2972, 2989, 2992, 3000, 3002, 3017, 3020, 3022, 3028, 3028, 3036, 3037, 3049, 3052, 3054, 3055, 3060, 3067, 3069, 3074, 3082, 3088, 3094, 3103, 3106, 3120, 3129, 3132
Zero-point energy: 260.8 kcal/mol
Entropy at 298.15 K (vibrations below 60 cm^-1 counted as 60): 571.7 J/(mol K)
Rotational constants (GHz): 0.611, 0.345, 0.278

45
CO[C@H]1CCCC[C@H](C[C@@H]2CCC[C@@H]2OC)C1 C15H28O2
C -0.1105 3.0685 1.7398
O -0.4170 3.2201 0.3759
C -0.4307 1.9993 -0.3637
C -1.1883 2.3077 -1.6460
C -1.6496 1.0577 -2.3915
C -0.6147 0.4078 -3.3192
C 0.8576 0.5603 -2.9274
C 1.2245 0.2834 -1.4644
C 0.6154 -1.0313 -0.9709
C 1.0644 -1.4897 0.4135
C 1.0363 -3.0156 0.5811
C 1.0066 -3.2722 2.1011
C 0.7342 -1.8964 2.7438
C 0.2160 -1.0260 1.6012
O -1.1396 -1.3160 1.2857
C -2.0571 -0.8015 2.2212
C 0.9970 1.5064 -0.5690
H -0.7912 2.3579 2.2213
H 0.9170 2.7339 1.9056
H -0.2354 4.0433 2.2037
H -1.0073 1.2536 0.2027
H -0.5801 2.9526 -2.2854
H -2.0595 2.8930 -1.3502
H -1.9927 0.3317 -1.6505
H -2.5288 1.3069 -2.9871
H -0.7234 0.8284 -4.3210
H -0.8538 -0.6532 -3.4141
H 1.1973 1.5687 -3.1768
H 1.4343 -0.1168 -3.5626
H 2.3108 0.1360 -1.4512
H 0.9029 -1.8039 -1.6912
H -0.4739 -0.9978 -0.9828
H 2.0851 -1.1366 0.6028
H 1.8847 -3.4876 0.0869
H 0.1286 -3.3985 0.1144
H 0.2253 -3.9848 2.3575
H 1.9477 -3.6864 2.4590
H 1.6592 -1.4553 3.1191
H 0.0410 -1.9447 3.5817
H 0.3116 0.0432 1.8178
H -3.0527 -1.0141 1.8409
H -1.9493 -1.2643 3.2051
H -1.9416 0.2815 2.3322
H 1.4441 1.3063 0.4070
H 1.5556 2.3445 -0.9962